Bond strengths (computed, isolated molecules, 298.15 K, ±1.8 kJ/mol)

CCC(N)C(N)=O:

bond,radicals formed,bond dissociation enthalpy (kJ/mol)
C-C,ethyl radical ([CH2]C) + N[CH]C(N)=O,303
C-C,CC[CH]N + N[C]=O,344
C-H,CC[C](N)C(N)=O + hydrogen atom ([H]),344
C-N,CC[CH]C(N)=O + amino radical ([NH2]),345
C-C,methyl radical ([CH3]) + [CH2]C(N)C(N)=O,376
C-H,C[CH]C(N)C(N)=O + hydrogen atom ([H]),411
C-N,CCC(N)[C]=O + amino radical ([NH2]),416
N-H,CCC([NH])C(N)=O + hydrogen atom ([H]),418
C-H,[CH2]CC(N)C(N)=O + hydrogen atom ([H]),421
N-H,CCC(N)C([NH])=O + hydrogen atom ([H]),475

CC#CCN=NC:

bond,radicals formed,bond dissociation enthalpy (kJ/mol)
C-N,[CH2]C#CC + CN=[N],169
C-N,CC#CCN=[N] + methyl radical ([CH3]),223
C-H,CC#C[CH]N=NC + hydrogen atom ([H]),332
C-H,[CH2]N=NCC#CC + hydrogen atom ([H]),372
C-H,[CH2]C#CCN=NC + hydrogen atom ([H]),381
C-C,[C]#CC + [CH2]N=NC,461
C-C,methyl radical ([CH3]) + [C]#CCN=NC,528

O=CC(=O)C(F)F:

bond,radicals formed,bond dissociation enthalpy (kJ/mol)
C-C,formyl radical ([CH]=O) + O=[C]C(F)F,298
C-C,O=[C]C=O + F[CH]F,322
C-H,O=[C]C(=O)C(F)F + hydrogen atom ([H]),355
C-H,O=CC(=O)[C](F)F + hydrogen atom ([H]),381
C-F,O=CC(=O)[CH]F + fluorine atom ([F]),435

CC(CC(N)=O)C(=O)O:

bond,radicals formed,bond dissociation enthalpy (kJ/mol)
C-C,C[CH]C(=O)O + [CH2]C(N)=O,335
C-C,methyl radical ([CH3]) + NC(=O)C[CH]C(=O)O,344
C-H,C[C](CC(N)=O)C(=O)O + hydrogen atom ([H]),372
C-C,[CH2]C(C)C(=O)O + N[C]=O,373
C-C,C[CH]CC(N)=O + O=[C]O,386
C-H,CC([CH]C(N)=O)C(=O)O + hydrogen atom ([H]),392
C-N,CC(C[C]=O)C(=O)O + amino radical ([NH2]),418
C-H,[CH2]C(CC(N)=O)C(=O)O + hydrogen atom ([H]),428
C-O,CC([C]=O)CC(N)=O + hydroxyl radical ([OH]),460
O-H,CC(CC(N)=O)C([O])=O + hydrogen atom ([H]),462
N-H,CC(CC([NH])=O)C(=O)O + hydrogen atom ([H]),470

[N-]=[N+]=NC=CC1CC1:

bond,radicals formed,bond dissociation enthalpy (kJ/mol)
C-N,[N]=[N+]=[N-] + [CH]=CC1CC1,364
C-H,[N-]=[N+]=NC=C[C]1CC1 + hydrogen atom ([H]),389
C-H,[N-]=[N+]=NC=CC1[CH]C1 + hydrogen atom ([H]),456
C-H,[N-]=[N+]=N[C]=CC1CC1 + hydrogen atom ([H]),456
C-H,[N-]=[N+]=NC=[C]C1CC1 + hydrogen atom ([H]),462
C-C,[CH]=CN=[N+]=[N-] + [CH]1CC1,473

O=C1OC(F)CC1S:

bond,radicals formed,bond dissociation enthalpy (kJ/mol)
C-S,O=C1[CH]CC(F)O1 + sulfanyl radical ([SH]),284
C-H,O=C1OC(F)C[C]1S + hydrogen atom ([H]),350
S-H,O=C1OC(F)CC1[S] + hydrogen atom ([H]),373
C-H,O=C1OC(F)[CH]C1S + hydrogen atom ([H]),422
C-H,O=C1O[C](F)CC1S + hydrogen atom ([H]),428
C-F,O=C1O[CH]CC1S + fluorine atom ([F]),492

NCC[SiH2]O:

bond,radicals formed,bond dissociation enthalpy (kJ/mol)
C-C,[CH2]N + [CH2][SiH2]O,347
C-N,amino radical ([NH2]) + [CH2]C[SiH2]O,362
C-H,N[CH]C[SiH2]O + hydrogen atom ([H]),383
C-Si,[CH2]CN + O[SiH2],389
Si-H,NCC[SiH]O + hydrogen atom ([H]),391
C-H,NC[CH][SiH2]O + hydrogen atom ([H]),411
N-H,[NH]CC[SiH2]O + hydrogen atom ([H]),419
O-H,NCC[SiH2][O] + hydrogen atom ([H]),496
O-Si,NCC[SiH2] + hydroxyl radical ([OH]),547